## Enthalpies of isomers (calculated, gas phase, 298.15 K)

### C6H8O3S (±0.009 eV)

{"isomer": "CS[C@@H]1C[C@H](C=O)OC1=O", "delta_h_relative_to_the_lowest_isomer_listed_ev": 0.000}
{"isomer": "CS[C@@H]1C[C@@H](C=O)OC1=O", "delta_h_relative_to_the_lowest_isomer_listed_ev": 0.037}

### C19H29NO4 (±0.015 eV)

{"isomer": "C#C[C@@]1(CO[C@@H]2CC[C@@H]3NCCC[C@H]3O2)CCC[C@H](C(=O)OC)C1", "delta_h_relative_to_the_lowest_isomer_listed_ev": 0.000}
{"isomer": "C#C[C@@]1(CO[C@@H]2CC[C@@H]3NCCC[C@@H]3O2)CCC[C@@H](C(=O)OC)C1", "delta_h_relative_to_the_lowest_isomer_listed_ev": 0.204}
{"isomer": "C#C[C@@]1(CO[C@@H]2CC[C@H]3NCCC[C@H]3O2)CCC[C@@H](C(=O)OC)C1", "delta_h_relative_to_the_lowest_isomer_listed_ev": 0.339}
{"isomer": "C#C[C@@]1(CO[C@@H]2CC[C@@H]3NCCC[C@@H]3O2)CCC[C@H](C(=O)OC)C1", "delta_h_relative_to_the_lowest_isomer_listed_ev": 0.470}

### C14H12N2O2 (±0.012 eV)

{"isomer": "O=C(Cc1ccccc1)O/N=C/c1ccncc1", "delta_h_relative_to_the_lowest_isomer_listed_ev": 0.000}
{"isomer": "O=C(Cc1ccccc1)O/N=C\\c1ccncc1", "delta_h_relative_to_the_lowest_isomer_listed_ev": 0.053}

### C8H18N2S (±0.009 eV)

{"isomer": "CS[C@@H]1CCC[C@@H](N(C)C)N1", "delta_h_relative_to_the_lowest_isomer_listed_ev": 0.000}
{"isomer": "CS[C@@H]1CCC[C@H](N(C)C)N1", "delta_h_relative_to_the_lowest_isomer_listed_ev": 0.021}

### C16H29N3 (±0.013 eV)

{"isomer": "C(=N\\C1CCNCC1)/[C@@H]1CCC[C@@H]2NCCCC[C@@H]12", "delta_h_relative_to_the_lowest_isomer_listed_ev": 0.000}
{"isomer": "C(=N/C1CCNCC1)/[C@@H]1CCC[C@@H]2NCCCC[C@@H]12", "delta_h_relative_to_the_lowest_isomer_listed_ev": 0.330}
{"isomer": "C(=N/C1CCNCC1)/[C@@H]1CCC[C@@H]2NCCCC[C@H]12", "delta_h_relative_to_the_lowest_isomer_listed_ev": 0.392}
{"isomer": "C(=N\\C1CCNCC1)/[C@@H]1CCC[C@@H]2NCCCC[C@H]12", "delta_h_relative_to_the_lowest_isomer_listed_ev": 0.424}

### C14H15F4N3O3 (±0.015 eV)

{"isomer": "COc1ccccc1CO[C@@H](F)[C@H](C)n1cnc(OC(F)(F)F)n1", "delta_h_relative_to_the_lowest_isomer_listed_ev": 0.000}
{"isomer": "COc1ccccc1CO[C@@H](F)[C@@H](C)n1cnc(OC(F)(F)F)n1", "delta_h_relative_to_the_lowest_isomer_listed_ev": 0.142}

### C9H11NO2 (±0.01 eV)

{"isomer": "COc1ccc([C@@H]2O[C@@H]2N)cc1", "delta_h_relative_to_the_lowest_isomer_listed_ev": 0.000}
{"isomer": "COc1ccc([C@@H]2O[C@H]2N)cc1", "delta_h_relative_to_the_lowest_isomer_listed_ev": 0.004}

### C8H16N4O3S (±0.03 eV)

{"isomer": "CC(C)(C)[C@@H](c1nc[nH]n1)[C@H](O)S(N)(=O)=O", "delta_h_relative_to_the_lowest_isomer_listed_ev": 0.000}
{"isomer": "N#C[C@@H]1CNCCCC[C@@]1(NO)S(N)(=O)=O", "delta_h_relative_to_the_lowest_isomer_listed_ev": 2.395}
{"isomer": "CC[C@@H](c1c(NN)c[nH]c1NO)S(C)(=O)=O", "delta_h_relative_to_the_lowest_isomer_listed_ev": 2.841}